# Computed heats of reaction (isolated molecules, 298.15 K, ±0.5 kcal/mol)

{"reaction": "NC(=O)C1C2C(Br)C(Br)C12 → NC(=O)C1C2C=CC21 + BrBr (bromine)", "type": "reverse of the addition of bromine to the C=C bond", "heat_of_reaction_kcal_per_mol": 44.0, "delta_g_kcal_per_mol": 32.0}
{"reaction": "NC(=O)C1CC=CC1 → NC(=O)C1C2C=CC21 + [H][H] (hydrogen)", "type": "reverse of the opening of the three-membered ring with hydrogen", "heat_of_reaction_kcal_per_mol": 69.6, "delta_g_kcal_per_mol": 60.7}
{"reaction": "NC(=O)C1C2CC(O)C21 → NC(=O)C1C2C=CC21 + O (water)", "type": "reverse of the addition of water to the C=C bond", "heat_of_reaction_kcal_per_mol": 27.1, "delta_g_kcal_per_mol": 14.0}
{"reaction": "NC(=O)CC1C=CC1 → NC(=O)C1C2C=CC21 + [H][H] (hydrogen)", "type": "reverse of the opening of the three-membered ring with hydrogen", "heat_of_reaction_kcal_per_mol": 45.3, "delta_g_kcal_per_mol": 36.9}
{"reaction": "NC1C2C(Br)C(Br)C12 → NC1C2C=CC12 + BrBr (bromine)", "type": "reverse of the addition of bromine to the C=C bond", "heat_of_reaction_kcal_per_mol": 42.2, "delta_g_kcal_per_mol": 31.0}
{"reaction": "NC1C2CC(O)C12 → NC1C2C=CC12 + O (water)", "type": "reverse of the addition of water to the C=C bond", "heat_of_reaction_kcal_per_mol": 26.2, "delta_g_kcal_per_mol": 14.2}
{"reaction": "NC1C2C=CC12Cl + Cl (hydrogen chloride) → NC1C2C=CC12 + ClCl (chlorine)", "type": "reverse of the chlorination of a saturated carbon", "heat_of_reaction_kcal_per_mol": 28.8, "delta_g_kcal_per_mol": 28.4}
{"reaction": "NC1C2CC(Br)C12 → NC1C2C=CC12 + Br (hydrogen bromide)", "type": "reverse of the addition of hydrogen bromide to the C=C bond", "heat_of_reaction_kcal_per_mol": 30.8, "delta_g_kcal_per_mol": 20.0}
{"reaction": "O=C(O)C1C2CCC21 → O=C(O)C1C2C=CC21 + [H][H] (hydrogen)", "type": "reverse of the hydrogenation of the C=C bond", "heat_of_reaction_kcal_per_mol": 43.2, "delta_g_kcal_per_mol": 34.2}
{"reaction": "O=C(O)C1C2C=CC21Cl + Cl (hydrogen chloride) → O=C(O)C1C2C=CC21 + ClCl (chlorine)", "type": "reverse of the chlorination of a saturated carbon", "heat_of_reaction_kcal_per_mol": 25.8, "delta_g_kcal_per_mol": 25.2}
{"reaction": "O=C(O)C1(Cl)C2C=CC21 + Cl (hydrogen chloride) → O=C(O)C1C2C=CC21 + ClCl (chlorine)", "type": "reverse of the chlorination of a saturated carbon", "heat_of_reaction_kcal_per_mol": 24.2, "delta_g_kcal_per_mol": 23.5}
{"reaction": "CNC(=O)C1C2C=CC21 + O (water) → O=C(O)C1C2C=CC21 + CN (methylamine)", "type": "reverse of the condensation of the acid with methylamine", "heat_of_reaction_kcal_per_mol": 5.1, "delta_g_kcal_per_mol": 4.6}
{"reaction": "O=CC1C2CC(Br)C12 → O=CC1C2C=CC12 + Br (hydrogen bromide)", "type": "reverse of the addition of hydrogen bromide to the C=C bond", "heat_of_reaction_kcal_per_mol": 33.0, "delta_g_kcal_per_mol": 21.9}
{"reaction": "OCC1C2C=CC21 → O=CC1C2C=CC12 + [H][H] (hydrogen)", "type": "reverse of the hydrogenation of the C=O bond", "heat_of_reaction_kcal_per_mol": 17.3, "delta_g_kcal_per_mol": 8.2}
{"reaction": "O=CC1C2CCC12 → O=CC1C2C=CC12 + [H][H] (hydrogen)", "type": "reverse of the hydrogenation of the C=C bond", "heat_of_reaction_kcal_per_mol": 43.4, "delta_g_kcal_per_mol": 34.2}
{"reaction": "CN=CC1C2C=CC21 + O (water) → O=CC1C2C=CC12 + CN (methylamine)", "type": "reverse of the imine formation with methylamine", "heat_of_reaction_kcal_per_mol": 5.2, "delta_g_kcal_per_mol": 3.6}
{"reaction": "OCC1C2CC(Br)C12 → OCC1C2C=CC21 + Br (hydrogen bromide)", "type": "reverse of the addition of hydrogen bromide to the C=C bond", "heat_of_reaction_kcal_per_mol": 29.4, "delta_g_kcal_per_mol": 18.7}
{"reaction": "C=C1C2C=CC12 + O (water) → OCC1C2C=CC21", "type": "reverse of the loss of water", "heat_of_reaction_kcal_per_mol": -18.4, "delta_g_kcal_per_mol": -7.2}
{"reaction": "OCC1C2CCC12 → OCC1C2C=CC21 + [H][H] (hydrogen)", "type": "reverse of the hydrogenation of the C=C bond", "heat_of_reaction_kcal_per_mol": 41.2, "delta_g_kcal_per_mol": 32.3}
{"reaction": "OCC1(Cl)C2C=CC21 + Cl (hydrogen chloride) → OCC1C2C=CC21 + ClCl (chlorine)", "type": "reverse of the chlorination of a saturated carbon", "heat_of_reaction_kcal_per_mol": 30.3, "delta_g_kcal_per_mol": 29.4}